Bond dissociation enthalpy by substituent (computed, gas phase, 298.15 K, ±0.5 kcal/mol)

substituent      molecule               product                        bond dissociation enthalpy (kcal/mol)
hydroxymethyl    OCc1ccc(F)nc1          OCc1[c]cc(F)nc1 + [H]          113.6
hydroxy          Oc1ccc(F)nc1           Oc1[c]cc(F)nc1 + [H]           114.0
methoxycarbonyl  COC(=O)c1ccc(F)nc1     COC(=O)c1[c]cc(F)nc1 + [H]     114.3
vinyl            C=Cc1ccc(F)nc1         C=Cc1[c]cc(F)nc1 + [H]         112.4
chloro           Fc1ccc(Cl)cn1          Fc1c[c]c(Cl)cn1 + [H]          114.7
benzyl           Fc1ccc(Cc2ccccc2)cn1   Fc1c[c]c(Cc2ccccc2)cn1 + [H]   113.1
mercapto         Fc1ccc(S)cn1           Fc1c[c]c(S)cn1 + [H]           113.4
methoxy          COc1ccc(F)nc1          COc1[c]cc(F)nc1 + [H]          113.3
methylsulfonyl   CS(=O)(=O)c1ccc(F)nc1  CS(=O)(=O)c1[c]cc(F)nc1 + [H]  114.7
dimethylamino    CN(C)c1ccc(F)nc1       CN(C)c1[c]cc(F)nc1 + [H]       111.5
formyl           O=Cc1ccc(F)nc1         O=Cc1[c]cc(F)nc1 + [H]         114.4
ethynyl          C#Cc1ccc(F)nc1         C#Cc1[c]cc(F)nc1 + [H]         114.2
tert-butyl       CC(C)(C)c1ccc(F)nc1    CC(C)(C)c1[c]cc(F)nc1 + [H]    111.6
aminomethyl      NCc1ccc(F)nc1          NCc1[c]cc(F)nc1 + [H]          113.2
methylthio       CSc1ccc(F)nc1          CSc1[c]cc(F)nc1 + [H]          112.5
acetamido        CC(=O)Nc1ccc(F)nc1     CC(=O)Nc1[c]cc(F)nc1 + [H]     113.6
phenyl           Fc1ccc(-c2ccccc2)cn1   Fc1c[c]c(-c2ccccc2)cn1 + [H]   112.9
bromo            Fc1ccc(Br)cn1          Fc1c[c]c(Br)cn1 + [H]          114.3
isopropyl        CC(C)c1ccc(F)nc1       CC(C)c1[c]cc(F)nc1 + [H]       112.2
fluoro           Fc1ccc(F)nc1           Fc1[c]cc(F)nc1 + [H]           115.5